**Tautomers, calculated (isolated molecules, 298.15 K, machine-learned potential, ±0.4 kcal/mol)**

tautomer A: tautomer B; ΔH (A to B) (kcal/mol); ΔG (A to B) (kcal/mol); B at equilibrium (%)
C=C(O)OC(=N)COC: COCC(=N)OC(C)=O; -18.5; -19.6; >99